# Calculated conformers (isolated molecules, atoms numbered as in the SMILES, hydrogens last, from a machine-learned potential, ±0.1 kcal/mol)

## c1cnc(CNC2CCCCCC2)cn1

conformer: shape | ΔE (kcal/mol)
1: N3-C4-C5-N6 -56°; C4-C5-N6-C7 169°; C5-N6-C7-C8 78° | 0.00
2: N3-C4-C5-N6 151°; C4-C5-N6-C7 -95°; C5-N6-C7-C8 69° | 0.16
3: N3-C4-C5-N6 -156°; C4-C5-N6-C7 97°; C5-N6-C7-C8 -68° | 0.92
4: N3-C4-C5-N6 -131°; C4-C5-N6-C7 67°; C5-N6-C7-C8 179° | 1.17
5: N3-C4-C5-N6 117°; C4-C5-N6-C7 176°; C5-N6-C7-C8 -177° | 1.67

## c1cnc(CO[C@H]2C[C@H]3N[C@H]3C2)nn1

1: N3-C4-C5-O6 66°; C4-C5-O6-C7 -173°; C5-O6-C7-C8 79°; hydrogen bond N10-H···O6 2.15 Å | 0.00
2: N3-C4-C5-O6 -79°; C4-C5-O6-C7 -68°; C5-O6-C7-C8 98°; hydrogen bond N10-H···O6 2.16 Å | 0.07
3: N3-C4-C5-O6 -80°; C4-C5-O6-C7 -76°; C5-O6-C7-C8 167° | 3.40
4: N3-C4-C5-O6 83°; C4-C5-O6-C7 68°; C5-O6-C7-C8 146° | 3.75
5: N3-C4-C5-O6 -79°; C4-C5-O6-C7 -69°; C5-O6-C7-C8 178° | 3.77

## c1cnc(CO[C@H]2CCCN2)cn1

1: N3-C4-C5-O6 173°; C4-C5-O6-C7 177°; C5-O6-C7-C8 -179° | 0.00
2: N3-C4-C5-O6 -113°; C4-C5-O6-C7 92°; C5-O6-C7-C8 -174° | 0.37
3: N3-C4-C5-O6 -70°; C4-C5-O6-C7 -64°; C5-O6-C7-C8 -172° | 1.66

## c1cnc(CO[C@H]2NCC[C@H]3CCCC[C@]34CCCC[C@@H]24)cn1

1: N3-C4-C5-O6 -168°; C4-C5-O6-C7 -167°; C5-O6-C7-N8 72° | 0.00
2: N3-C4-C5-O6 -179°; C4-C5-O6-C7 170°; C5-O6-C7-N8 68° | 0.04
3: N3-C4-C5-O6 -138°; C4-C5-O6-C7 79°; C5-O6-C7-N8 71° | 0.52
4: N3-C4-C5-O6 -105°; C4-C5-O6-C7 54°; C5-O6-C7-N8 54° | 1.08
5: N3-C4-C5-O6 -68°; C4-C5-O6-C7 -99°; C5-O6-C7-N8 60° | 1.74

## c1cnc(CO[C@H]2NCC[C@@H]3CCCC[C@]34CCCC[C@H]24)cn1

1: N3-C4-C5-O6 -119°; C4-C5-O6-C7 67°; C5-O6-C7-N8 74°; C10 on C11 equatorial; C17 on C16 axial; C21 on C16 equatorial; C15 on C16 axial; C11 on C16 equatorial; C7 on C21 axial | 0.00
2: N3-C4-C5-O6 -178°; C4-C5-O6-C7 -174°; C5-O6-C7-N8 82°; C10 on C11 equatorial; C17 on C16 axial; C21 on C16 equatorial; C15 on C16 axial; C11 on C16 equatorial; C7 on C21 axial | 0.26
3: N3-C4-C5-O6 178°; C4-C5-O6-C7 179°; C5-O6-C7-N8 63° | 2.35
4: N3-C4-C5-O6 -110°; C4-C5-O6-C7 175°; C5-O6-C7-N8 -61°; C10 on C11 equatorial; C17 on C16 axial; C21 on C16 equatorial; C15 on C16 axial; C11 on C16 equatorial; C7 on C21 axial | 2.90
5: N3-C4-C5-O6 71°; C4-C5-O6-C7 74°; C5-O6-C7-N8 66° | 3.31

## c1cnc(CO[C@H]2NCC[C@@H]3CCCC[C@]34CCCC[C@@H]24)cn1

1: N3-C4-C5-O6 -99°; C4-C5-O6-C7 61°; C5-O6-C7-N8 53°; C10 on C11 equatorial; C17 on C16 axial; C21 on C16 equatorial; C15 on C16 axial; C11 on C16 equatorial; C7 on C21 equatorial | 0.00
2: N3-C4-C5-O6 133°; C4-C5-O6-C7 -84°; C5-O6-C7-N8 60°; C10 on C11 equatorial; C17 on C16 axial; C21 on C16 equatorial; C15 on C16 axial; C11 on C16 equatorial; C7 on C21 equatorial | 0.34
3: N3-C4-C5-O6 175°; C4-C5-O6-C7 172°; C5-O6-C7-N8 69°; C10 on C11 equatorial; C17 on C16 axial; C21 on C16 equatorial; C15 on C16 axial; C11 on C16 equatorial; C7 on C21 equatorial | 1.10
4: N3-C4-C5-O6 -122°; C4-C5-O6-C7 80°; C5-O6-C7-N8 80°; C10 on C11 equatorial; C17 on C16 axial; C21 on C16 equatorial; C15 on C16 axial; C11 on C16 equatorial; C7 on C21 equatorial | 1.83
5: N3-C4-C5-O6 -176°; C4-C5-O6-C7 -160°; C5-O6-C7-N8 155°; C10 on C11 equatorial; C17 on C16 axial; C21 on C16 equatorial; C15 on C16 axial; C11 on C16 equatorial; C7 on C21 equatorial | 2.33